Computed electron affinities of radicals (gas phase, 298.15 K, machine-learned potential, ±2 kJ/mol)

| radical | anion | electron affinity (kJ/mol) |
| --- | --- | --- |
| COc1ccc(CC[NH])cc1 | COc1ccc(CC[NH-])cc1 | 90.4 |
| C[C](F)C=O | C[C-](F)C=O | 151.6 |
| CC(C)([CH]C#N)Cc1ccccc1 | CC(C)([CH-]C#N)Cc1ccccc1 | 161.1 |
| COC(C)(OC)c1ccc([NH])cc1 | COC(C)(OC)c1ccc([NH-])cc1 | 165.8 |
| CCc1cocc1[O] | CCc1cocc1[O-] | 173.2 |
| CCc1cccc([S])c1 | CCc1cccc([S-])c1 | 225.7 |
| [O]CCc1ccc(C(F)(F)F)cc1 | [O-]CCc1ccc(C(F)(F)F)cc1 | 227.6 |